**Computed geometry and vibrations (gas phase, Å, at the energy minimum)**

**C[S@@](=O)[C@H]1C=C[C@@H](c2ccc([N+](=O)[O-])cc2)C=C1, C13H13NO3S**

Frequencies (harmonic, cm-1): 26, 40, 54, 61, 67, 104, 153, 182, 196, 221, 231, 265, 303, 324, 332, 372, 406, 418, 454, 493, 527, 542, 564, 580, 619, 640, 699, 709, 722, 749, 774, 790, 854, 858, 881, 889, 904, 923, 948, 957, 982, 993, 996, 1000, 1022, 1031, 1035, 1110, 1113, 1126, 1133, 1179, 1187, 1207, 1217, 1227, 1266, 1329, 1344, 1346, 1353, 1362, 1386, 1408, 1439, 1452, 1454, 1480, 1536, 1582, 1646, 1655, 1680, 1726, 3005, 3024, 3047, 3152, 3160, 3162, 3165, 3177, 3180, 3182, 3189, 3233, 3234
Zero-point energy: 149.7 kcal/mol
Entropy at 298.15 K (vibrations below 60 cm^-1 counted as 60): 542.7 J/(mol K)
Rotational constants (GHz): 0.843, 0.190, 0.167

31
C[S@@](=O)[C@H]1C=C[C@@H](c2ccc([N+](=O)[O-])cc2)C=C1 C13H13NO3S
C -1.70 -1.87 1.00
C 2.06 1.40 -0.11
H -4.31 0.02 2.08
H -1.28 1.44 -2.14
C -0.45 1.55 -0.10
C 4.30 -0.52 -1.09
C -2.91 -1.52 1.57
H 4.16 -0.36 -0.03
H 4.88 0.29 -1.55
H -0.95 2.50 0.11
C -0.35 1.40 -1.59
H -2.87 1.81 1.11
C 0.80 1.21 -2.25
C -2.55 0.78 1.08
C 2.12 1.09 -1.56
H -1.39 -2.91 0.99
H 2.99 1.47 0.43
H 2.88 1.70 -2.08
O -3.34 -3.72 2.11
H 0.79 1.11 -3.33
C 0.91 1.58 0.54
N -3.76 -2.57 2.15
H 0.93 1.79 1.61
S 2.69 -0.64 -1.89
O -4.83 -2.24 2.63
C -1.32 0.46 0.50
C -0.90 -0.87 0.46
H 4.80 -1.47 -1.26
H 0.05 -1.13 0.01
O 1.89 -1.55 -1.04
C -3.36 -0.21 1.62

**CP(C)CC(=O)O/N=C/C(C)(C)C, C9H18NO2P**

Frequencies (harmonic, cm-1): 11, 31, 40, 75, 95, 116, 153, 184, 214, 217, 226, 250, 254, 257, 277, 282, 286, 329, 350, 353, 419, 466, 490, 553, 595, 682, 717, 727, 771, 784, 796, 844, 904, 919, 945, 950, 952, 962, 967, 972, 975, 1004, 1054, 1069, 1110, 1209, 1246, 1247, 1268, 1317, 1323, 1337, 1361, 1399, 1407, 1433, 1454, 1463, 1468, 1480, 1482, 1484, 1490, 1492, 1506, 1511, 1526, 1687, 1819, 3028, 3028, 3030, 3034, 3042, 3077, 3094, 3105, 3108, 3115, 3115, 3116, 3121, 3125, 3128, 3130, 3133, 3141
Zero-point energy: 164.0 kcal/mol
Entropy at 298.15 K (vibrations below 60 cm^-1 counted as 60): 540.4 J/(mol K)
Rotational constants (GHz): 1.544, 0.280, 0.270

31
CP(C)CC(=O)O/N=C/C(C)(C)C C9H18NO2P
C -0.27 0.11 3.50
H -0.69 -2.52 4.09
H -0.84 -0.04 4.42
C 0.31 -0.83 1.31
H 0.93 -2.37 3.41
C -0.55 -1.04 2.52
P 1.45 1.72 -3.43
H -2.62 -1.23 3.07
C -2.03 -1.07 2.17
H -0.33 -3.20 2.50
C -0.20 1.85 -4.22
C -0.13 -2.36 3.17
H -0.56 1.07 3.07
N -0.21 -0.71 0.16
H -2.34 -0.14 1.70
H -2.24 -1.88 1.46
H 1.86 2.28 -1.10
O -0.76 -0.72 -2.40
H -0.99 1.40 -3.61
C 1.05 2.47 -1.80
C 0.37 -0.49 -2.08
H 1.39 -0.78 1.45
H -0.42 2.90 -4.38
H 2.45 -0.31 -2.54
H 1.38 -0.64 -3.93
H 0.96 3.54 -1.93
H -0.18 1.35 -5.19
H 0.79 0.16 3.76
H 0.12 2.09 -1.38
C 1.48 -0.09 -2.99
O 0.83 -0.50 -0.79

**NC/C=C\OCc1ccco1, C8H11NO2**

Frequencies (harmonic, cm-1): 36, 49, 71, 78, 144, 211, 267, 281, 317, 368, 427, 567, 611, 641, 665, 749, 761, 804, 831, 870, 884, 900, 906, 938, 950, 956, 1009, 1037, 1060, 1083, 1112, 1148, 1183, 1187, 1240, 1252, 1272, 1318, 1327, 1380, 1399, 1427, 1449, 1488, 1519, 1544, 1640, 1655, 1718, 3034, 3036, 3075, 3124, 3131, 3190, 3259, 3269, 3291, 3487, 3577
Zero-point energy: 114.7 kcal/mol
Entropy at 298.15 K (vibrations below 60 cm^-1 counted as 60): 433.2 J/(mol K)
Rotational constants (GHz): 1.493, 0.984, 0.724

22
NC/C=C\OCc1ccco1 C8H11NO2
C -0.20 -1.27 -0.86
C 1.40 1.68 0.30
C -2.00 -1.54 0.35
N -0.63 1.73 1.60
H -1.05 1.56 2.50
C 0.79 1.35 1.62
H 1.27 1.94 2.40
H 0.95 0.29 1.84
H -3.39 -0.53 -0.97
C -2.39 -0.86 -0.75
H 1.60 -2.40 -0.91
H -1.12 1.15 0.93
H 1.47 -1.13 -2.15
H 1.38 2.71 -0.02
O -0.67 -1.80 0.31
C 1.26 -1.39 -1.10
H -2.52 -1.90 1.22
H -1.13 -0.17 -2.49
C -1.21 -0.68 -1.54
C 1.90 0.78 -0.54
O 2.01 -0.55 -0.23
H 2.28 1.05 -1.53

**COC(=O)[C@@H]1CCC[C@H]1S(N)(=O)=O, C7H13NO4S**

Frequencies (harmonic, cm-1): 22, 42, 62, 113, 134, 151, 162, 202, 213, 258, 267, 298, 332, 349, 403, 440, 512, 521, 573, 621, 649, 724, 748, 780, 873, 895, 914, 930, 935, 957, 975, 1049, 1052, 1086, 1101, 1122, 1157, 1184, 1186, 1192, 1213, 1232, 1259, 1268, 1302, 1325, 1344, 1350, 1358, 1397, 1418, 1481, 1496, 1497, 1498, 1508, 1515, 1592, 1792, 3044, 3060, 3066, 3068, 3091, 3108, 3115, 3122, 3128, 3149, 3181, 3535, 3647
Zero-point energy: 133.4 kcal/mol
Entropy at 298.15 K (vibrations below 60 cm^-1 counted as 60): 486.0 J/(mol K)
Rotational constants (GHz): 1.062, 0.543, 0.431

26
COC(=O)[C@@H]1CCC[C@H]1S(N)(=O)=O C7H13NO4S
O -1.50 -0.27 -1.99
H 0.96 -1.30 0.77
H -1.18 -1.44 -3.67
H 2.11 0.85 2.23
H 2.72 2.33 0.04
S -0.33 -0.23 2.36
H 2.85 0.04 0.86
O 0.32 -0.97 3.40
C 1.98 0.61 1.18
H 1.75 0.67 -1.53
C 1.06 1.27 -0.93
H -2.32 -2.11 -2.50
H -0.84 0.95 0.02
O 0.02 -1.81 -1.39
N -1.65 -1.08 1.85
C 0.01 0.34 -0.29
H -2.49 -0.54 2.00
H -2.79 -0.69 -3.48
O -0.77 1.12 2.58
C 0.72 -0.25 0.93
C 1.78 1.84 0.29
H -1.69 -1.99 2.27
H 1.13 2.56 0.79
C -1.97 -1.19 -2.97
H 0.61 2.02 -1.57
C -0.47 -0.72 -1.25

**CC(C)BC[SiH3], C4H13BSi**

Frequencies (harmonic, cm-1): 42, 74, 99, 168, 225, 227, 264, 332, 377, 458, 552, 601, 660, 734, 828, 871, 913, 937, 947, 967, 970, 973, 984, 1016, 1043, 1086, 1129, 1195, 1234, 1300, 1347, 1400, 1420, 1440, 1495, 1506, 1515, 1518, 2246, 2253, 2257, 2570, 2974, 3022, 3023, 3044, 3089, 3091, 3100, 3109, 3110
Zero-point energy: 99.7 kcal/mol
Entropy at 298.15 K (vibrations below 60 cm^-1 counted as 60): 393.2 J/(mol K)
Rotational constants (GHz): 4.214, 1.461, 1.393

19
CC(C)BC[SiH3] C4H13BSi
H -1.27 -1.02 -1.68
H -0.88 2.49 -0.90
H -0.48 -1.85 0.87
C 0.80 -0.09 1.03
H -0.56 -1.06 2.44
H 0.85 -2.04 2.00
H 0.46 1.45 -1.45
H -1.08 1.30 1.42
H 2.35 0.35 -0.44
Si -1.70 0.39 -1.72
C -0.45 1.49 -0.85
H -1.83 0.80 -3.13
H -3.02 0.49 -1.07
H 2.53 -1.21 0.34
H 1.35 0.39 1.85
C 1.80 -0.50 -0.05
C 0.11 -1.33 1.63
B -0.29 0.96 0.59
H 1.30 -0.99 -0.89

**Fc1cccc(OC(F)(F)F)c1, C7H4F4O**

Frequencies (harmonic, cm-1): 19, 85, 145, 215, 245, 263, 351, 436, 446, 468, 519, 536, 604, 628, 644, 687, 705, 781, 783, 876, 884, 891, 986, 1006, 1022, 1105, 1166, 1191, 1215, 1255, 1293, 1301, 1329, 1348, 1501, 1531, 1654, 1664, 3206, 3227, 3231, 3250
Zero-point energy: 63.9 kcal/mol
Entropy at 298.15 K (vibrations below 60 cm^-1 counted as 60): 404.9 J/(mol K)
Rotational constants (GHz): 2.326, 0.505, 0.447

16
Fc1cccc(OC(F)(F)F)c1 C7H4F4O
C 1.42 1.14 0.47
C -0.39 -0.31 -0.08
O -1.25 -1.00 -0.93
C -0.65 -0.52 1.26
H 2.23 1.79 0.15
F 0.07 -1.32 -2.70
F -0.10 -0.08 3.49
C 0.15 0.12 2.19
C 0.64 0.52 -0.50
H 1.79 1.43 2.58
C -1.12 -0.90 -2.26
F -1.29 0.35 -2.70
H 0.84 0.68 -1.55
C 1.19 0.95 1.82
H -1.46 -1.17 1.58
F -2.05 -1.66 -2.80